# Bonds broken and formed, computed (isolated molecules, 298.15 K, bond dissociation enthalpies in kJ/mol, ±2 kJ/mol)

CC(C)c1ccc(C(C)(C)C)o1 + ClCl -> CC(C)(C)c1ccc(Cl)o1 + CC(C)Cl
Broken: C-C in CC(C)c1ccc(C(C)(C)C)o1 462.1, Cl-Cl in ClCl 242.0
Formed: C-Cl in CC(C)(C)c1ccc(Cl)o1 423.6, C-Cl in CC(C)Cl 356.8
ΔH = 704.1 - 780.4 = -76.3 kJ/mol